## Calculated geometry (isolated molecules, Å, at the energy minimum)

23
C8H8N2O3S2
C -1.832 1.632 -0.841
C 1.654 -0.583 -0.494
C -0.596 -0.204 0.058
H -2.804 1.654 2.559
H 2.096 -2.372 0.697
C 3.880 -1.149 -0.894
O 2.789 -0.281 -1.154
O -3.186 -1.320 1.090
O -4.285 0.855 0.522
N -0.793 2.058 -1.583
H 1.177 1.740 -2.089
H 4.143 -1.125 0.165
C 0.497 0.245 -0.695
C 1.418 -1.601 0.376
H -2.751 2.197 -0.919
S -3.174 0.102 0.989
H -2.072 0.172 2.935
S -0.220 -1.622 0.962
C 0.344 1.380 -1.499
H 4.710 -0.783 -1.487
H 3.637 -2.171 -1.188
C -1.787 0.528 -0.006
N -2.846 0.648 2.493

Structure: COc1csc2c(S(N)(=O)=O)cncc12